Calculated positions (Å), displacements from the relaxed shape (Å), forces (eV/Å, ±0.009) and work on the way back, half of force times distance (eV), a distorted molecule. Atoms in the order of the SMILES, hydrogens last

**C[C@@H]1N[C@@H]1OC(F)(F)F**

{"atoms": ["C", "C", "N", "C", "O", "C", "F", "F", "F", "H", "H", "H", "H", "H", "H"],
 "positions": [[0.829, -0.26, 1.934], [0.93, 0.68, 0.693], [-0.386, 1.289, 0.297], [0.257, 0.339, -0.541], [-0.379, -0.898, -0.64], [-1.263, -0.987, -1.605], [-1.795, -2.258, -1.58], [-2.303, -0.106, -1.526], [-0.683, -0.821, -2.857], [-0.091, -0.866, 1.88], [0.83, 0.364, 2.828], [1.61, -0.95, 1.894], [1.816, 1.299, 0.651], [-0.243, 2.312, -0.029], [0.733, 0.693, -1.481]],
 "displacements": [[0.003, -0.025, 0.015], [0.03, -0.013, -0.051], [-0.014, -0.038, -0.037], [-0.008, -0.031, -0.003], [-0.01, -0.014, -0.001], [-0.011, 0.007, 0.04], [-0.032, -0.047, 0.029], [-0.058, 0.006, 0.039], [-0.007, -0.005, -0.015], [-0.001, -0.049, -0.004], [-0.009, 0.029, -0.019], [-0.066, -0.033, -0.026], [0.021, 0.001, -0.023], [-0.004, 0.044, -0.015], [0.031, -0.003, -0.01]],
 "forces": [[-1.545, 1.499, -1.353], [-0.819, -0.981, 2.005], [0.579, 2.707, 0.077], [1.042, 0.911, -1.753], [0.187, -0.203, 0.414], [-1.568, -1.264, -1.939], [0.767, 1.983, -0.05], [1.372, -0.96, -0.142], [-0.913, -0.062, 1.565], [0.254, 0.599, 0.06], [0.101, -0.339, -0.001], [1.555, -0.923, 0.289], [-0.025, -0.031, -0.179], [-0.383, -2.399, 0.444], [-0.601, -0.539, 0.565]],
 "work": [[0.031], [0.057], [0.057], [0.016], [0.0], [0.035], [0.06], [0.045], [0.008], [0.015], [0.005], [0.04], [-0.002], [0.055], [0.011]]}

Sum of the work: 0.434 eV. Energy above the relaxed shape: 0.449 eV